Bond dissociation enthalpy by substituent, calculated (isolated molecules, 298.15 K, from a machine-learned potential, ±0.02 eV)

substituent      molecule                     product                               bond dissociation enthalpy (eV)
cyano            COP(=O)(CCCCC#N)OC           COP(=O)([CH]CCCC#N)OC + [H]           4.275
aminomethyl      COP(=O)(CCCCCN)OC            COP(=O)([CH]CCCCN)OC + [H]            4.288
H                CCCCP(=O)(OC)OC              CCC[CH]P(=O)(OC)OC + [H]              4.292
fluoro           COP(=O)(CCCCF)OC             COP(=O)([CH]CCCF)OC + [H]             4.295
trifluoromethyl  COP(=O)(CCCCC(F)(F)F)OC      COP(=O)([CH]CCCC(F)(F)F)OC + [H]      4.296
vinyl            C=CCCCCP(=O)(OC)OC           C=CCCC[CH]P(=O)(OC)OC + [H]           4.299
methoxy          COCCCCP(=O)(OC)OC            COCCC[CH]P(=O)(OC)OC + [H]            4.307
nitro            COP(=O)(CCCC[N+](=O)[O-])OC  COP(=O)([CH]CCC[N+](=O)[O-])OC + [H]  4.316

substituent      molecule                            product                           bond dissociation enthalpy (eV)
dihydroxyboryl   OB(O)COCc1ccccc1                    [O]CB(O)O + [CH2]c1ccccc1         3.085
fluoro           FCOCc1ccccc1                        [O]CF + [CH2]c1ccccc1             3.096
hydroxy          OCOCc1ccccc1                        [O]CO + [CH2]c1ccccc1             3.126
amino            NCOCc1ccccc1                        NC[O] + [CH2]c1ccccc1             3.140
acetyl           CC(=O)COCc1ccccc1                   CC(=O)C[O] + [CH2]c1ccccc1        3.142
methoxy          COCOCc1ccccc1                       COC[O] + [CH2]c1ccccc1            3.143
dimethylamino    CN(C)COCc1ccccc1                    CN(C)C[O] + [CH2]c1ccccc1         3.146
methylthio       CSCOCc1ccccc1                       CSC[O] + [CH2]c1ccccc1            3.150
cyclopropyl      c1ccc(COCC2CC2)cc1                  [CH2]c1ccccc1 + [O]CC1CC1         3.154
tert-butyl       CC(C)(C)COCc1ccccc1                 CC(C)(C)C[O] + [CH2]c1ccccc1      3.155
H                methoxymethylbenzene (COCc1ccccc1)  C[O] + [CH2]c1ccccc1              3.157
carbamoyl        NC(=O)COCc1ccccc1                   NC(=O)C[O] + [CH2]c1ccccc1        3.163
methyl           CCOCc1ccccc1                        CC[O] + [CH2]c1ccccc1             3.169
isopropyl        CC(C)COCc1ccccc1                    CC(C)C[O] + [CH2]c1ccccc1         3.170
ethyl            CCCOCc1ccccc1                       CCC[O] + [CH2]c1ccccc1            3.173
aminomethyl      NCCOCc1ccccc1                       NCC[O] + [CH2]c1ccccc1            3.175
vinyl            C=CCOCc1ccccc1                      C=CC[O] + [CH2]c1ccccc1           3.182
formyl           O=CCOCc1ccccc1                      [O]CC=O + [CH2]c1ccccc1           3.183
acetoxy          CC(=O)OCOCc1ccccc1                  CC(=O)OC[O] + [CH2]c1ccccc1       3.185
mercapto         SCOCc1ccccc1                        [O]CS + [CH2]c1ccccc1             3.193
chloro           ClCOCc1ccccc1                       [O]CCl + [CH2]c1ccccc1            3.199
hydroxymethyl    OCCOCc1ccccc1                       [O]CCO + [CH2]c1ccccc1            3.201
4-pyridyl        c1ccc(COCc2ccncc2)cc1               [CH2]c1ccccc1 + [O]Cc1ccncc1      3.203
phenyl           c1ccc(COCc2ccccc2)cc1               [CH2]c1ccccc1 + [O]Cc1ccccc1      3.206
trifluoromethyl  FC(F)(F)COCc1ccccc1                 [O]CC(F)(F)F + [CH2]c1ccccc1      3.212
bromo            BrCOCc1ccccc1                       [O]CBr + [CH2]c1ccccc1            3.221
carboxy          O=C(O)COCc1ccccc1                   [O]CC(=O)O + [CH2]c1ccccc1        3.228
benzyl           c1ccc(CCOCc2ccccc2)cc1              [O]CCc1ccccc1 + [CH2]c1ccccc1     3.232
ethynyl          C#CCOCc1ccccc1                      C#CC[O] + [CH2]c1ccccc1           3.235
methoxycarbonyl  COC(=O)COCc1ccccc1                  COC(=O)C[O] + [CH2]c1ccccc1       3.251
nitro            O=[N+]([O-])COCc1ccccc1             [O]C[N+](=O)[O-] + [CH2]c1ccccc1  3.265
acetamido        CC(=O)NCOCc1ccccc1                  CC(=O)NC[O] + [CH2]c1ccccc1       3.274
cyano            N#CCOCc1ccccc1                      N#CC[O] + [CH2]c1ccccc1           3.318
methylsulfonyl   CS(=O)(=O)COCc1ccccc1               CS(=O)(=O)C[O] + [CH2]c1ccccc1    3.322